**Calculated bond dissociation enthalpies (isolated molecules, 298.15 K, ±0.02 eV)**

C=CC=CN[N+](=O)[O-]:

bond: radicals formed; bond dissociation enthalpy (eV)
N-N: C=CC=C[NH] + O=[N+][O-]; 1.196
N-H: C=CC=C[N][N+](=O)[O-] + hydrogen atom, [H]; 3.493
C-H: C=[C]C=CN[N+](=O)[O-] + hydrogen atom, [H]; 4.247
C-N: [CH]=CC=C + [NH][N+](=O)[O-]; 4.508
C-H: C=C[C]=CN[N+](=O)[O-] + hydrogen atom, [H]; 4.545
C-H: C=CC=[C]N[N+](=O)[O-] + hydrogen atom, [H]; 4.759
C-H: [CH]=CC=CN[N+](=O)[O-] + hydrogen atom, [H]; 4.804
C-C: vinyl radical, [CH]=C + [CH]=CN[N+](=O)[O-]; 5.110

C=CC=COC:

C-O: C=CC=C[O] + methyl radical, [CH3]; 2.356
C-H: [CH2]OC=CC=C + hydrogen atom, [H]; 4.266
C-O: [CH]=CC=C + methoxy radical, C[O]; 4.402
C-H: C=[C]C=COC + hydrogen atom, [H]; 4.490
C-H: C=C[C]=COC + hydrogen atom, [H]; 4.525
C-H: C=CC=[C]OC + hydrogen atom, [H]; 4.785
C-H: [CH]=CC=COC + hydrogen atom, [H]; 4.848
C-C: vinyl radical, [CH]=C + [CH]=COC; 5.068

C=CC=COC(F)(F)F:

C-O: C=CC=C[O] + F[C](F)F; 3.082
C-H: C=[C]C=COC(F)(F)F + hydrogen atom, [H]; 4.415
C-H: C=C[C]=COC(F)(F)F + hydrogen atom, [H]; 4.572
C-O: [CH]=CC=C + [O]C(F)(F)F; 4.781
C-H: [CH]=CC=COC(F)(F)F + hydrogen atom, [H]; 4.854
C-H: C=CC=[C]OC(F)(F)F + hydrogen atom, [H]; 4.903
C-C: vinyl radical, [CH]=C + [CH]=COC(F)(F)F; 5.167
C-F: C=CC=CO[C](F)F + fluorine atom, [F]; 5.543